Reaction enthalpies from bond strengths (computed, isolated molecules, 298.15 K, bond dissociation enthalpies in kcal/mol, ±0.5 kcal/mol)

NCOCOCBr + chloromethane (CCl) → COCOCBr + NCCl: ΔH 1.7 kcal/mol
  broken: O-C in NCOCOCBr 83.1, C-Cl in chloromethane (CCl) 83.6
  formed: O-C in COCOCBr 83.1, C-Cl in NCCl 81.9

NCOCOCO + methane (C) → COCOCO + methylamine (CN): ΔH 12.1 kcal/mol
  broken: O-C in NCOCOCO 83.4, C-H in methane (C) 104.7
  formed: O-C in COCOCO 83.3, C-H in methylamine (CN) 92.7

NCOCOC[SiH3] + chlorine (ClCl) → NCl + [SiH3]COCOCCl: ΔH 1.5 kcal/mol
  broken: N-C in NCOCOC[SiH3] 88.6, Cl-Cl in chlorine (ClCl) 57.8
  formed: N-Cl in NCl 61.3, C-Cl in [SiH3]COCOCCl 83.6